Torsional energies of C[SiH2]OC(F)(F)F, calculated (gas phase, the rest relaxed at each angle, atoms numbered as in the SMILES, hydrogens last, ±0.1 kcal/mol)

C1-Si2-O3-C4 angle (degrees): energy (kcal/mol)
- 0: 0.6
- 15: 0.5
- 30: 0.2
- 45: 0.0
- 60: 0.1
- 75: 0.1
- 90: 0.1
- 105: 0.3
- 120: 0.4
- 135: 0.4
- 150: 0.2
- 165: 0.1
- 180: 0.2
- 195: 0.1
- 210: 0.2
- 225: 0.4
- 240: 0.4
- 255: 0.3
- 270: 0.1
- 285: 0.1
- 300: 0.1
- 315: 0.0
- 330: 0.2
- 345: 0.5